Computed geometry (gas phase, Å, at the energy minimum):

34
C12H16N2O4
H -1.54 -0.72 1.75
N 4.18 -0.66 1.04
H 0.46 1.57 -0.13
C 2.80 -0.61 0.84
C -0.60 1.12 2.36
N -1.49 1.12 -0.54
H -1.08 3.01 0.17
H 0.96 0.25 -4.12
C 0.16 -0.49 0.45
C -0.12 -0.66 -2.41
O 4.74 -1.71 0.79
H -0.07 -2.64 0.40
C -0.34 -1.79 -0.22
H -2.13 0.35 -0.40
O 0.43 0.47 -1.77
C 1.61 -0.57 0.65
H -1.44 -1.75 -0.25
O 4.71 0.37 1.45
C 0.46 -0.69 -3.81
H -2.79 2.62 0.07
C 0.19 -1.93 -1.64
C -1.83 1.88 1.85
H 0.01 -0.95 2.53
C -1.81 2.23 0.36
O 0.37 -1.64 -4.54
H -2.72 1.28 2.07
H -1.21 -0.54 -2.52
H 0.32 1.66 2.14
H 1.27 -2.08 -1.62
H -1.94 2.81 2.41
H -0.67 1.07 3.45
C -0.52 -0.31 1.82
C -0.11 0.72 -0.49
H -0.26 -2.79 -2.14

Structure: O=C[C@H]1CC[C@]2(C#C[N+](=O)[O-])CCCCN[C@@H]2O1

34
C12H16N2O4
C 0.11 0.87 0.32
H 1.46 -1.57 2.20
H -0.66 -2.39 1.23
O 3.51 -1.88 -2.65
H -2.41 1.51 -1.34
H -2.00 1.81 -3.01
C -1.34 -0.85 -0.92
C 2.03 -1.72 -0.99
H 1.67 0.61 3.20
C -1.30 -0.08 -2.24
H 0.19 -1.44 3.43
H -0.34 -0.23 -2.74
H 1.25 1.04 -1.34
H -0.74 3.16 -1.16
H -2.06 -0.53 -2.89
H -1.40 -1.92 -1.11
O -1.19 0.71 3.93
N 0.59 1.59 -0.81
C 0.53 -1.06 2.46
C -0.17 -0.64 0.07
H -0.33 2.28 3.00
H -1.49 -0.92 1.73
H 0.15 2.56 -2.55
N 3.19 -2.28 -1.54
C 1.04 -1.24 -0.50
C -0.53 -1.32 1.40
C -1.61 1.40 -2.07
H -0.83 1.32 0.66
O 3.77 -3.11 -0.87
C 0.79 0.42 2.57
O 1.11 1.02 1.33
C -0.39 2.25 -1.66
C -0.34 1.20 3.22
H -2.26 -0.58 -0.38

Structure: O=C[C@H]1CC[C@@]2(C#C[N+](=O)[O-])CCCCN[C@@H]2O1

26
C11H13NO
C 1.64 2.75 -1.15
C -0.55 -1.08 1.94
H -1.14 -1.19 -1.49
C 0.53 2.46 -1.95
H 0.36 -1.59 2.25
H 0.25 3.15 -2.73
H 1.91 4.64 -1.81
C -0.97 -1.48 0.56
N 2.41 3.88 -1.38
H -2.12 -2.95 -0.57
C -0.69 -0.82 -0.58
H 1.59 -0.03 0.79
C 1.26 0.67 0.04
C 0.13 0.39 -0.74
C 2.00 1.83 -0.16
H -1.99 -4.80 1.09
H 2.88 2.02 0.45
H -1.08 -3.72 2.26
H -0.37 -0.01 1.99
O -2.84 -2.89 1.42
H -1.34 -1.33 2.64
H -1.05 1.10 -2.38
H 2.93 4.20 -0.58
C -1.75 -3.80 1.41
C -1.81 -2.70 0.44
C -0.20 1.30 -1.75

Structure: C/C(=C\c1ccc(N)cc1)[C@H]1CO1

23
C10H10O3
H -2.93 -1.85 3.96
C -1.91 -1.53 3.78
H -0.22 3.58 -3.55
H -0.75 -2.42 0.15
C 1.71 2.53 -3.12
H -1.21 -2.15 4.33
C -0.38 -1.44 0.45
H -1.78 -0.49 4.08
O -1.71 -1.67 2.37
C 0.38 2.82 -3.08
C 0.65 1.10 -1.76
O -0.28 1.97 -2.26
H -1.98 0.11 -0.39
C 0.99 -1.02 -0.17
C 1.88 1.40 -2.26
O 0.38 -0.92 2.69
H 2.80 0.88 -2.03
H 1.71 -0.69 0.57
C -0.48 -1.31 1.95
C -0.97 -0.27 -0.32
H 2.46 3.05 -3.69
C 0.21 0.08 -0.86
H 1.43 -1.77 -0.83

Structure: COC(=O)[C@H]1C=C(c2ccco2)C1

37
C13H17F3N2OS
O 1.78 -0.84 2.26
C 0.80 3.01 -1.38
H -0.39 0.63 -0.84
C 2.16 -2.77 -1.27
H -1.90 2.58 -1.76
F 2.61 1.14 2.87
H -2.92 -3.13 -0.01
C -1.75 2.84 -0.71
H -3.27 -1.29 -1.82
C -0.26 2.73 -0.34
C 0.96 -0.41 1.20
N 2.30 -1.86 -0.27
H 0.61 2.44 -2.28
N -1.91 -3.17 -0.04
H 3.17 -1.58 0.16
H 0.18 1.30 2.12
H -1.66 -3.93 -0.65
H -2.75 0.89 -0.13
C -2.02 1.62 0.20
S -1.99 -1.38 -2.18
C -0.52 1.25 0.05
C 2.08 -0.01 3.27
H 1.79 2.74 -1.01
H -2.24 1.93 1.22
H -1.61 -1.15 0.19
F 1.03 0.28 4.04
F 2.97 -0.63 4.03
C 0.82 -2.90 -1.53
C 0.12 -2.03 -0.65
H 0.38 -3.55 -2.28
H 3.02 -3.25 -1.71
H -0.07 3.30 0.57
H 0.82 4.07 -1.64
C 0.22 0.70 1.21
C 1.07 -1.38 0.11
H -2.27 3.77 -0.49
C -1.36 -1.93 -0.52

Structure: C[C@H]1CC[C@@H]1/C=C(/OC(F)(F)F)c1[nH]ccc1[C@H](N)S

23
C7H9NO6
C 1.54 -2.20 -0.09
C -3.34 1.64 -0.50
C 2.25 -1.36 -1.16
O 1.40 -0.28 1.41
C 0.09 -0.02 1.32
H -3.90 0.98 0.16
C -1.88 1.39 -0.29
H 0.46 -2.23 -0.25
H -3.60 1.45 -1.53
N 1.47 -0.47 -1.81
O 2.36 -2.17 2.18
O -0.78 -0.85 1.31
H 0.08 1.92 2.20
C -0.13 1.47 1.23
O 3.43 -1.52 -1.38
H 1.93 0.13 -2.48
H -3.58 2.66 -0.22
O -1.13 0.91 -1.11
H 0.54 1.88 0.48
O -1.48 1.76 0.94
C 1.81 -1.64 1.28
H 0.52 -0.27 -1.57
H 1.95 -3.20 -0.12

Structure: CC(=O)OCC(=O)OC(=O)CC(N)=O